**Reaction thermochemistry, calculated (isolated molecules, 298.15 K, ±0.03 eV)**

reaction	reaction enthalpy (eV)
CC(=O)NC(N)C(=O)NCC(C)(C)C + O -> CC(=O)NC(N)C(=O)O + CC(C)(C)CN	0.486